Bonds broken and formed, computed (isolated molecules, 298.15 K, bond dissociation enthalpies in kJ/mol, machine-learned potential, ±2 kJ/mol):

N#CCSCC(F)(F)F + [H][H] -> C#N + CSCC(F)(F)F: ΔH -23.3 kJ/mol
  broken: C-C in N#CCSCC(F)(F)F 467.5, H-H in [H][H] 435.4
  formed: C-H in C#N 528.3, C-H in CSCC(F)(F)F 397.9

O=P(O)(O)OC=Cc1ccco1 + CCl -> Cc1ccco1 + O=P(O)(O)OC=CCl: ΔH 17.6 kJ/mol
  broken: C-C in O=P(O)(O)OC=Cc1ccco1 542.0, C-Cl in CCl 349.7
  formed: C-C in Cc1ccco1 472.5, C-Cl in O=P(O)(O)OC=CCl 401.6

CC(=O)N1CCC(C)CC1 + N -> CC1CCN(C(N)=O)CC1 + C: ΔH -24.8 kJ/mol
  broken: C-C in CC(=O)N1CCC(C)CC1 358.7, N-H in N 448.6
  formed: C-N in CC1CCN(C(N)=O)CC1 394.1, C-H in C 438.0

CC(CCC1CC1)C(=O)N=[N+]=[N-] + [H][H] -> C1CC1 + CCC(C)C(=O)N=[N+]=[N-]: ΔH -31.5 kJ/mol
  broken: C-C in CC(CCC1CC1)C(=O)N=[N+]=[N-] 413.2, H-H in [H][H] 435.4
  formed: C-H in C1CC1 454.7, C-H in CCC(C)C(=O)N=[N+]=[N-] 425.4

CN(C)C1CC([N+](=O)[O-])OC1=O + Cl -> O=C1OC([N+](=O)[O-])CC1Cl + CNC: ΔH 36.0 kJ/mol
  broken: C-N in CN(C)C1CC([N+](=O)[O-])OC1=O 310.2, Cl-H in Cl 431.1
  formed: C-Cl in O=C1OC([N+](=O)[O-])CC1Cl 312.7, N-H in CNC 392.6